# Computed conformers (isolated molecules, atoms numbered as in the SMILES, hydrogens last, ±0.1 kcal/mol)

## CC[C@H](Cl)NC(=O)c1ccccc1

conformer: shape | relative energy (kcal/mol)
1: C1-C2-C3-Cl4 -173°; C2-C3-N5-C6 -142°; C3-N5-C6-O7 9°; N5-C6-C8-C9 27° | 0.00
2: C1-C2-C3-Cl4 -62°; C2-C3-N5-C6 -146°; C3-N5-C6-O7 11°; N5-C6-C8-C9 -153° | 0.06
3: C1-C2-C3-Cl4 -173°; C2-C3-N5-C6 -147°; C3-N5-C6-O7 10°; N5-C6-C8-C9 -175° | 0.21
4: C1-C2-C3-Cl4 180°; C2-C3-N5-C6 53°; C3-N5-C6-O7 -8°; N5-C6-C8-C9 -157° | 2.18
5: C1-C2-C3-Cl4 -171°; C2-C3-N5-C6 -165°; C3-N5-C6-O7 -145°; N5-C6-C8-C9 -142° | 2.87

## CC[C@H](F)NC(=O)c1ccccc1

1: C1-C2-C3-F4 -172°; C2-C3-N5-C6 -151°; C3-N5-C6-O7 8°; N5-C6-C8-C9 160° | 0.00
2: C1-C2-C3-F4 -173°; C2-C3-N5-C6 -141°; C3-N5-C6-O7 7°; N5-C6-C8-C9 -153° | 0.12
3: C1-C2-C3-F4 -59°; C2-C3-N5-C6 -145°; C3-N5-C6-O7 7°; N5-C6-C8-C9 -155° | 0.16
4: C1-C2-C3-F4 64°; C2-C3-N5-C6 -147°; C3-N5-C6-O7 10°; N5-C6-C8-C9 -156° | 0.54